# Conformers, calculated (gas phase, atoms numbered as in the SMILES, hydrogens last, ±0.004 eV)

## C=C[C@H](S/C=C/c1ccncc1)C(C)=O

{"conformer": "1", "shape": "C1-C2-C3-S4 -112°; C2-C3-S4-C5 -60°; C3-S4-C5-C6 153°; C5-C6-C7-C8 174°; C2-C3-C13-C14 -150°", "delta_e_ev": 0.000}
{"conformer": "2", "shape": "C1-C2-C3-S4 -109°; C2-C3-S4-C5 -59°; C3-S4-C5-C6 150°; C5-C6-C7-C8 -8°; C2-C3-C13-C14 -150°", "delta_e_ev": 0.001}
{"conformer": "3", "shape": "C1-C2-C3-S4 -124°; C2-C3-S4-C5 174°; C3-S4-C5-C6 -168°; C5-C6-C7-C8 9°; C2-C3-C13-C14 39°", "delta_e_ev": 0.023}
{"conformer": "4", "shape": "C1-C2-C3-S4 -123°; C2-C3-S4-C5 172°; C3-S4-C5-C6 -162°; C5-C6-C7-C8 7°; C2-C3-C13-C14 38°", "delta_e_ev": 0.024}
{"conformer": "5", "shape": "C1-C2-C3-S4 -111°; C2-C3-S4-C5 69°; C3-S4-C5-C6 150°; C5-C6-C7-C8 166°; C2-C3-C13-C14 -149°", "delta_e_ev": 0.058}

## COc1ccc(CC(=O)C(=O)CC(C)(C)C)cc1

{"conformer": "1", "shape": "C1-O2-C3-C4 180°; C5-C6-C7-C8 -84°; C6-C7-C8-O9 104°; C7-C8-C10-O11 -23°; C8-C10-C12-C13 -92°", "delta_e_ev": 0.000}
{"conformer": "2", "shape": "C1-O2-C3-C4 -179°; C5-C6-C7-C8 92°; C6-C7-C8-O9 103°; C7-C8-C10-O11 -23°; C8-C10-C12-C13 -93°", "delta_e_ev": 0.003}
{"conformer": "3", "shape": "C1-O2-C3-C4 179°; C5-C6-C7-C8 -81°; C6-C7-C8-O9 107°; C7-C8-C10-O11 -29°; C8-C10-C12-C13 -174°", "delta_e_ev": 0.080}
{"conformer": "4", "shape": "C1-O2-C3-C4 179°; C5-C6-C7-C8 -93°; C6-C7-C8-O9 -108°; C7-C8-C10-O11 32°; C8-C10-C12-C13 174°", "delta_e_ev": 0.085}
{"conformer": "5", "shape": "C1-O2-C3-C4 180°; C5-C6-C7-C8 -105°; C6-C7-C8-O9 -105°; C7-C8-C10-O11 17°; C8-C10-C12-C13 178°", "delta_e_ev": 0.087}

## CN(C)[C@H](O)/C=C/C(N)=O

{"conformer": "1", "shape": "C1-N2-C4-O5 71°; N2-C4-O5-H18 44°; N2-C4-C6-C7 122°; C6-C7-C8-N9 180°; C7-C8-N9-H21 5°", "delta_e_ev": 0.000}
{"conformer": "2", "shape": "C1-N2-C4-O5 -62°; N2-C4-O5-H18 -70°; N2-C4-C6-C7 143°; C6-C7-C8-N9 -177°; C7-C8-N9-H21 174°", "delta_e_ev": 0.012}
{"conformer": "3", "shape": "C1-N2-C4-O5 55°; N2-C4-O5-H18 -82°; N2-C4-C6-C7 -19°; C6-C7-C8-N9 178°; C7-C8-N9-H21 -7°", "delta_e_ev": 0.048}
{"conformer": "4", "shape": "C1-N2-C4-O5 -163°; N2-C4-O5-H18 45°; N2-C4-C6-C7 -100°; C6-C7-C8-N9 21°; C7-C8-N9-H21 172°", "delta_e_ev": 0.051}
{"conformer": "5", "shape": "C1-N2-C4-O5 174°; N2-C4-O5-H18 -53°; N2-C4-C6-C7 -130°; C6-C7-C8-N9 178°; C7-C8-N9-H21 -175°", "delta_e_ev": 0.052}

## CN(C)[C@H](O)/C=C\C(N)=O

{"conformer": "1", "shape": "C1-N2-C4-O5 -72°; N2-C4-O5-H18 168°; N2-C4-C6-C7 -171°; C6-C7-C8-N9 169°; C7-C8-N9-H21 -176°; hydrogen bond O5-H···O10 1.88 Å", "delta_e_ev": 0.000}
{"conformer": "2", "shape": "C1-N2-C4-O5 61°; N2-C4-O5-H18 77°; N2-C4-C6-C7 -76°; C6-C7-C8-N9 26°; C7-C8-N9-H21 14°; hydrogen bond N9-H···N2 2.01 Å", "delta_e_ev": 0.031}
{"conformer": "3", "shape": "C1-N2-C4-O5 -53°; N2-C4-O5-H18 168°; N2-C4-C6-C7 -168°; C6-C7-C8-N9 162°; C7-C8-N9-H21 -8°; hydrogen bond O5-H···O10 1.96 Å", "delta_e_ev": 0.090}
{"conformer": "4", "shape": "C1-N2-C4-O5 -164°; N2-C4-O5-H18 49°; N2-C4-C6-C7 -100°; C6-C7-C8-N9 -173°; C7-C8-N9-H21 12°", "delta_e_ev": 0.095}

## C=Cc1nnccc1S[C@@H]1CC[C@@H](C=C)CC1

{"conformer": "1", "shape": "C1-C2-C3-N4 16°; C7-C8-S9-C10 -114°; C8-S9-C10-C11 -171°; C12-C13-C14-C15 -119°; S9 on C10 equatorial; C14 on C13 equatorial", "delta_e_ev": 0.000}
{"conformer": "2", "shape": "C1-C2-C3-N4 2°; C7-C8-S9-C10 73°; C8-S9-C10-C11 -170°; C12-C13-C14-C15 -118°; S9 on C10 equatorial; C14 on C13 equatorial", "delta_e_ev": 0.038}
{"conformer": "3", "shape": "C1-C2-C3-N4 5°; C7-C8-S9-C10 -88°; C8-S9-C10-C11 64°; C12-C13-C14-C15 -119°; S9 on C10 equatorial; C14 on C13 equatorial", "delta_e_ev": 0.046}
{"conformer": "4", "shape": "C1-C2-C3-N4 -4°; C7-C8-S9-C10 90°; C8-S9-C10-C11 65°; C12-C13-C14-C15 2°; S9 on C10 equatorial; C14 on C13 equatorial", "delta_e_ev": 0.062}
{"conformer": "5", "shape": "C1-C2-C3-N4 -156°; C7-C8-S9-C10 -87°; C8-S9-C10-C11 65°; C12-C13-C14-C15 -119°; S9 on C10 equatorial; C14 on C13 equatorial", "delta_e_ev": 0.170}

## C=C[C@H](OC/C=C\[SiH3])C(F)F

{"conformer": "1", "shape": "C1-C2-C3-O4 -127°; C2-C3-O4-C5 55°; C3-O4-C5-C6 71°; O4-C5-C6-C7 34°; C2-C3-C9-F10 49°", "delta_e_ev": 0.000}
{"conformer": "2", "shape": "C1-C2-C3-O4 -125°; C2-C3-O4-C5 72°; C3-O4-C5-C6 71°; O4-C5-C6-C7 -138°; C2-C3-C9-F10 -68°", "delta_e_ev": 0.024}
{"conformer": "3", "shape": "C1-C2-C3-O4 -1°; C2-C3-O4-C5 145°; C3-O4-C5-C6 -173°; O4-C5-C6-C7 -129°; C2-C3-C9-F10 -58°", "delta_e_ev": 0.041}
{"conformer": "4", "shape": "C1-C2-C3-O4 -126°; C2-C3-O4-C5 69°; C3-O4-C5-C6 -179°; O4-C5-C6-C7 -132°; C2-C3-C9-F10 -67°", "delta_e_ev": 0.050}
{"conformer": "5", "shape": "C1-C2-C3-O4 -120°; C2-C3-O4-C5 74°; C3-O4-C5-C6 175°; O4-C5-C6-C7 138°; C2-C3-C9-F10 -55°", "delta_e_ev": 0.055}